## Computed proton affinities (gas phase, 298.15 K, from a machine-learned potential, ±2 kJ/mol)

### CCc1ncc[nH]1

ion formed: atom, proton affinity (kJ/mol)
CCc1[nH]cc[nH+]1: N, 973.5

### Nc1ccc(C(Br)c2ccccc2)cc1

[NH3+]c1ccc(C(Br)c2ccccc2)cc1: N, 880.6

### COC(=O)c1cc(O)no1

COC(=O)c1cc(O)[nH+]o1: N, 846.6
COC(=[OH+])c1cc(O)no1: O, 813.3
C[OH+]C(=O)c1cc(O)no1: O, 729.5
COC(=O)c1cc([OH2+])no1: O, 667.3

### CN(C)c1c[nH]c2ccccc12

C[NH+](C)c1c[nH]c2ccccc12: N, 957.7

### NCCC(O)=CS

[NH3+]CCC(O)=CS: N, 935.2
NCCC(O)=C[SH2+]: S, 862.1

### OCC1CCCC(Cc2ccccc2)C1

[OH2+]CC1CCCC(Cc2ccccc2)C1: O, 804.5